**Calculated tautomers (isolated molecules, 298.15 K, ±0.5 kcal/mol)**

| tautomer A | tautomer B | ΔH (A to B) (kcal/mol) | ΔG (A to B) (kcal/mol) | B at equilibrium (%) |
| --- | --- | --- | --- | --- |
| C=C(C)CN=C(C)O | C=C(C)CNC(C)=O | -13.1 | -13.6 | >99 |
| C=C(C)CNC(=C)O | C=C(C)CNC(C)=O | -24.8 | -25.6 | >99 |
| C=CCC(O)=NCC | C=CCC(=O)NCC | -14.0 | -14.4 | >99 |
| C=CC=C(O)NCC | C=CCC(=O)NCC | -19.1 | -19.4 | >99 |
| C=CCC(O)=NC=C(O)O | C=CCC(=O)NCC(=O)O | -31.3 | -30.9 | >99 |
| C=CCC(O)=NCC(=O)O | C=CCC(=O)NCC(=O)O | -13.1 | -12.7 | >99 |
| C=CC=C(O)NC=C(O)O | C=CCC(=O)NCC(=O)O | -42.0 | -41.6 | >99 |
| C=CC=C(O)NCC(=O)O | C=CCC(=O)NCC(=O)O | -20.3 | -20.3 | >99 |
| C=CCC(O)=NCC(=O)OC | C=CCC(=O)NCC(=O)OC | -13.5 | -14.5 | >99 |
| C=CCC(O)=NC=C(O)OC | C=CCC(=O)NCC(=O)OC | -32.9 | -34.1 | >99 |
| C=CC=C(O)NCC(=O)OC | C=CCC(=O)NCC(=O)OC | -19.3 | -19.3 | >99 |
| C=CC=C(O)NC=C(O)OC | C=CCC(=O)NCC(=O)OC | -44.7 | -44.9 | >99 |